## Acidities of OCc1nc(F)c[nH]1, computed (isolated molecules, 298.15 K, ±1.9 kJ/mol)

ion formed	atom	deprotonation enthalpy (kJ/mol)
OCc1nc(F)c[n-]1	N	1408
[O-]Cc1nc(F)c[nH]1	O	1489